# Reaction energies, computed (isolated molecules, 298.15 K, ±0.5 to 1.3 kcal/mol)

{"reaction": "O=CCCN(c1cccnc1)C12CCSC1CCSC2 + [H][H] = OCCCN(c1cccnc1)C12CCSC1CCSC2", "heat_of_reaction_kcal_per_mol": -16.2, "gibbs_energy_of_reaction_kcal_per_mol": -6.8}
{"reaction": "O=S1CCC2SCCC2(N(CCCO)c2cccnc2)C1 + O = OCCCN(c1cccnc1)C12CCSC1CCSC2 + OO", "heat_of_reaction_kcal_per_mol": 55.7, "gibbs_energy_of_reaction_kcal_per_mol": 54.4}
{"reaction": "OCC(Cl)N(CO)c1cnsn1 + Cl = OCCN(CO)c1cnsn1 + ClCl", "heat_of_reaction_kcal_per_mol": 28.5, "gibbs_energy_of_reaction_kcal_per_mol": 27.7}
{"reaction": "O=CN(CCO)c1cnsn1 + [H][H] = OCCN(CO)c1cnsn1", "heat_of_reaction_kcal_per_mol": -8.5, "gibbs_energy_of_reaction_kcal_per_mol": 1.2}
{"reaction": "CCO + CN(Cc1ccccc1)c1oncc1F = OCCN(Cc1ccccc1)c1oncc1F + C", "heat_of_reaction_kcal_per_mol": -4.2, "gibbs_energy_of_reaction_kcal_per_mol": -1.4}
{"reaction": "O=[N+]([O-])c1ccc(CN(CCO)c2oncc2F)cc1 + O = OCCN(Cc1ccccc1)c1oncc1F + O[N+](=O)[O-]", "heat_of_reaction_kcal_per_mol": 30.0, "gibbs_energy_of_reaction_kcal_per_mol": 29.0}
{"reaction": "OCCN(O)C1CCCC(Cl)C1 + Cl = OCCN(O)C1CCCCC1 + ClCl", "heat_of_reaction_kcal_per_mol": 31.2, "gibbs_energy_of_reaction_kcal_per_mol": 30.6}
{"reaction": "CCO + CN(O)C1CCCCC1 = OCCN(O)C1CCCCC1 + C", "heat_of_reaction_kcal_per_mol": -5.9, "gibbs_energy_of_reaction_kcal_per_mol": -3.4}
{"reaction": "OCCN1CCC(Cl)C1 + Cl = OCCN1CCCC1 + ClCl", "heat_of_reaction_kcal_per_mol": 30.0, "gibbs_energy_of_reaction_kcal_per_mol": 29.4}
{"reaction": "CCN1CCCC1 + CO = OCCN1CCCC1 + C", "heat_of_reaction_kcal_per_mol": -7.7, "gibbs_energy_of_reaction_kcal_per_mol": -5.5}
{"reaction": "OCCN1CC(Cl)CN1 + Cl = OCCN1CCCN1 + ClCl", "heat_of_reaction_kcal_per_mol": 29.1, "gibbs_energy_of_reaction_kcal_per_mol": 28.8}
{"reaction": "OCCN1CCC(Cl)N1 + Cl = OCCN1CCCN1 + ClCl", "heat_of_reaction_kcal_per_mol": 30.7, "gibbs_energy_of_reaction_kcal_per_mol": 30.0}
{"reaction": "O=CCN1CCCNC1 + [H][H] = OCCN1CCCNC1", "heat_of_reaction_kcal_per_mol": -19.8, "gibbs_energy_of_reaction_kcal_per_mol": -10.5}
{"reaction": "CCO + CN1CCCNC1 = OCCN1CCCNC1 + C", "heat_of_reaction_kcal_per_mol": -5.5, "gibbs_energy_of_reaction_kcal_per_mol": -3.2}
{"reaction": "O=CCN1CCCOC1 + [H][H] = OCCN1CCCOC1", "heat_of_reaction_kcal_per_mol": -19.1, "gibbs_energy_of_reaction_kcal_per_mol": -9.9}
{"reaction": "OCC(Cl)N1CCCOC1 + Cl = OCCN1CCCOC1 + ClCl", "heat_of_reaction_kcal_per_mol": 32.0, "gibbs_energy_of_reaction_kcal_per_mol": 30.9}
{"reaction": "O=[N+]([O-])c1cc(Cl)nc2c1C(N(CC=NO)CC(F)(F)F)C(NCCO)C2 + O = OCCNC1Cc2nc(Cl)ccc2C1N(CC=NO)CC(F)(F)F + O[N+](=O)[O-]", "heat_of_reaction_kcal_per_mol": 25.7, "gibbs_energy_of_reaction_kcal_per_mol": 24.9}
{"reaction": "CC=NO + CN(CC(F)(F)F)C1c2ccc(Cl)nc2CC1NCCO = OCCNC1Cc2nc(Cl)ccc2C1N(CC=NO)CC(F)(F)F + C", "heat_of_reaction_kcal_per_mol": -5.6, "gibbs_energy_of_reaction_kcal_per_mol": -1.1}
{"reaction": "CCC(C)NNCCO = OCCNNC1CCC1 + [H][H]", "heat_of_reaction_kcal_per_mol": 35.3, "gibbs_energy_of_reaction_kcal_per_mol": 28.1}
{"reaction": "OCCNNC1(Cl)CCC1 + Cl = OCCNNC1CCC1 + ClCl", "heat_of_reaction_kcal_per_mol": 37.3, "gibbs_energy_of_reaction_kcal_per_mol": 36.8}
{"reaction": "C=COC1CCC1 + O = OCCOC1CCC1", "heat_of_reaction_kcal_per_mol": -5.9, "gibbs_energy_of_reaction_kcal_per_mol": 4.7}
{"reaction": "CCCCOCCO = OCCOC1CCC1 + [H][H]", "heat_of_reaction_kcal_per_mol": 31.8, "gibbs_energy_of_reaction_kcal_per_mol": 24.9}
{"reaction": "OCCOC1CC(Cl)CC2CCCC21 + Cl = OCCOC1CCCC2CCCC21 + ClCl", "heat_of_reaction_kcal_per_mol": 31.8, "gibbs_energy_of_reaction_kcal_per_mol": 31.2}
{"reaction": "CCOC1CCCC2CCCC21 + CO = OCCOC1CCCC2CCCC21 + C", "heat_of_reaction_kcal_per_mol": -6.7, "gibbs_energy_of_reaction_kcal_per_mol": -4.2}